**Isomers (calculated, gas phase, 298.15 K)**

C7H9BrO3 (±0.9 kJ/mol)

isomer: ΔH relative to the lowest isomer listed (kJ/mol)
O=C(O)[C@H]1C[C@@H](Br)CCC1=O: 5
O=C(O)[C@H]1C[C@H](Br)CCC1=O: 0

C9H14N2 (±0.9 kJ/mol)

CN(/C=C\C#N)CC1CCC1: 5
CN(/C=C/C#N)CC1CCC1: 0

C7H15BO2S (±2 kJ/mol)

CC(C)(C)[C@H]1CS[C@H]1B(O)O: 48
C[C@H]1CSCCC[C@H]1B(O)O: 18
CS[C@@H]1CC[C@@H](B(O)O)CC1: 0

C13H21FN4O2S (±4 kJ/mol)

O/N=C/O[C@H]1SCC[C@@]1(F)/C=N/[C@H]1CN[C@@H]2CCN[C@@H]2C1: 27
CCO[C@H]1CC[C@@H](F)[C@]2(CNc3nnon3)SCCC[C@H]12: 0

C9H11NO4 (±3 kJ/mol)

COCOCc1ccc([N+](=O)[O-])cc1: 414
COC[C@H](O)c1ccc([N+](=O)[O-])cc1: 385
O=[N+]([O-])[C@H](CO)COc1ccccc1: 378
CO[C@](C)(O)c1ccc([N+](=O)[O-])cc1: 343
COC(=O)[C@H]1[C@H](C#N)[C@@H](C=O)[C@@H]1OC: 230
COC(=O)COC(=N)Cc1ccco1: 157
COC(=O)CN(C=O)Cc1ccco1: 125
COc1cc(OC)nc(OC(C)=O)c1: 100
COc1ccnc(CCO)c1C(=O)O: 84
CC(=O)Nc1cc(OC(C)=O)oc1C: 72
CO[C@](O)(Cc1ccncc1)C(=O)O: 67
O=C(O)CCC(O)(O)c1ccncc1: 0

C10H9BrF3NO2 (±3 kJ/mol)

O=[N+]([O-])[C@H](Br)CCc1ccc(C(F)(F)F)cc1: 304
O=[N+]([O-])CC[C@H](Br)c1ccc(C(F)(F)F)cc1: 288
O=[N+]([O-])c1ccc([C@H](Br)CCC(F)(F)F)cc1: 280
NC(=O)Cc1ccc(COC(F)(F)F)cc1Br: 0

C16H27N5O3 (±1.4 kJ/mol)

CC(C)[C@H](O)Nc1nc(/C=C/[C@@H]2C[C@H]3C[C@@H](NO)[C@]3(C)CO2)n[nH]1: 59
CC(C)[C@H](O)Nc1nc(/C=C\[C@H]2C[C@H]3C[C@H](NO)[C@]3(C)CO2)n[nH]1: 47
CC(C)[C@H](O)Nc1nc(/C=C/[C@@H]2C[C@@H]3C[C@H](NO)[C@@]3(C)CO2)n[nH]1: 46
CC(C)[C@H](O)Nc1nc(/C=C/[C@@H]2C[C@@H]3C[C@H](NO)[C@]3(C)CO2)n[nH]1: 0

C10H9NOS (±1 kJ/mol)

N#Cc1ccc(/C=C\[C@H](O)S)cc1: 11
N#Cc1ccc(/C=C/[C@H](O)S)cc1: 0